## Bonds broken and formed (computed, gas phase, 298.15 K, bond dissociation enthalpies in kJ/mol, from a machine-learned potential, ±2 kJ/mol)

CC#CCC(=O)NC(C)=O + Cl → CC#CCl + CC(=O)NC(C)=O: ΔH 68.1 kJ/mol
  broken: C-C in CC#CCC(=O)NC(C)=O 507.1, Cl-H in Cl 431.1
  formed: C-Cl in CC#CCl 458.8, C-H in CC(=O)NC(C)=O 411.3

C[Si](C)(C)C(O)CS + CCl → CC(O)[Si](C)(C)C + SCCl: ΔH 16.4 kJ/mol
  broken: C-C in C[Si](C)(C)C(O)CS 322.4, C-Cl in CCl 349.7
  formed: C-C in CC(O)[Si](C)(C)C 337.7, C-Cl in SCCl 318.0

O=C1CC1CCl + N → NCC1CC1=O + Cl: ΔH 9.0 kJ/mol
  broken: C-Cl in O=C1CC1CCl 338.7, N-H in N 448.6
  formed: C-N in NCC1CC1=O 347.2, Cl-H in Cl 431.1